## Bond dissociation enthalpies, calculated (isolated molecules, 298.15 K, ±0.02 eV)

### CC#CCN=C=O

bond: radicals formed | bond dissociation enthalpy (eV)
- C-N: [CH2]C#CC + [N]=C=O | 3.302
- C-H: CC#C[CH]N=C=O + [H] | 3.536
- C-H: [CH2]C#CCN=C=O + [H] | 3.966
- C-C: [C]#CC + [CH2]N=C=O | 4.957
- C-C: [CH3] + [C]#CCN=C=O | 5.496

### CC1CCC(=O)C(Br)C1

- C-Br: CC1C[CH]C(=O)CC1 + [Br] | 2.671
- C-H: CC1CCC(=O)[C](Br)C1 + [H] | 3.875
- C-C: [CH3] + O=C1CC[CH]CC1Br | 3.906
- C-H: CC1C[CH]C(=O)C(Br)C1 + [H] | 3.987
- C-H: CC1[CH]C(Br)C(=O)CC1 + [H] | 4.137
- C-H: C[C]1CCC(=O)C(Br)C1 + [H] | 4.247
- C-H: CC1[CH]CC(=O)C(Br)C1 + [H] | 4.294
- C-H: [CH2]C1CCC(=O)C(Br)C1 + [H] | 4.427

### Nc1nc([N+](=O)[O-])cs1

- C-N: Nc1n[c]cs1 + O=[N+][O-] | 3.115
- N-H: [NH]c1nc([N+](=O)[O-])cs1 + [H] | 3.927
- C-N: [NH2] + O=[N+]([O-])c1cs[c]n1 | 4.693
- C-H: Nc1nc([N+](=O)[O-])[c]s1 + [H] | 5.249

### CC(=O)OC(=O)CC(F)F

- C-C: [CH2]C(=O)OC(C)=O + F[CH]F | 3.867
- C-C: CC(=O)O[C]=O + [CH2]C(F)F | 3.893
- C-O: CC([O])=O + O=[C]CC(F)F | 3.906
- C-O: C[C]=O + [O]C(=O)CC(F)F | 3.954
- C-C: [CH3] + O=[C]OC(=O)CC(F)F | 3.975
- C-H: [CH2]C(=O)OC(=O)CC(F)F + [H] | 4.261
- C-H: CC(=O)OC(=O)[CH]C(F)F + [H] | 4.275
- C-H: CC(=O)OC(=O)C[C](F)F + [H] | 4.424
- C-F: CC(=O)OC(=O)C[CH]F + [F] | 5.250

### C#CC1CN(NC(C)=O)CCO1

- N-N: C#CC1C[N]CCO1 + CC([NH])=O | 3.101
- C-N: C#CC1CN([NH])CCO1 + C[C]=O | 3.308
- N-H: C#CC1CN([N]C(C)=O)CCO1 + [H] | 3.688
- C-H: C#C[C]1CN(NC(C)=O)CCO1 + [H] | 3.757
- C-C: C#CC1CN(N[C]=O)CCO1 + [CH3] | 3.806
- C-H: C#CC1CN(NC(C)=O)[CH]CO1 + [H] | 4.114
- C-H: C#CC1[CH]N(NC(C)=O)CCO1 + [H] | 4.116
- C-H: C#CC1CN(NC(C)=O)C[CH]O1 + [H] | 4.227
- C-H: C#CC1CN(NC([CH2])=O)CCO1 + [H] | 4.262
- C-C: [C]#C + CC(=O)NN1C[CH]OCC1 | 5.251
- C-H: [C]#CC1CN(NC(C)=O)CCO1 + [H] | 5.768

### CC(=O)NC(CO)C(=O)NCc1ccccc1

- C-C: CC(=O)N[CH]C(=O)NCc1ccccc1 + [CH2]O | 3.240
- C-H: CC(=O)NC(CO)C(=O)N[CH]c1ccccc1 + [H] | 3.589
- C-C: CC(=O)N[CH]CO + O=[C]NCc1ccccc1 | 3.663
- C-N: CC(=O)NC(CO)C([NH])=O + [CH2]c1ccccc1 | 3.681
- C-H: CC(=O)N[C](CO)C(=O)NCc1ccccc1 + [H] | 3.722
- C-C: [CH3] + O=[C]NC(CO)C(=O)NCc1ccccc1 | 3.802
- C-H: CC(=O)NC([CH]O)C(=O)NCc1ccccc1 + [H] | 3.997
- C-C: [CH2]NC(=O)C(CO)NC(C)=O + [c]1ccccc1 | 4.001
- C-N: CC([NH])=O + O=C([CH]CO)NCc1ccccc1 | 4.064
- C-H: [CH2]C(=O)NC(CO)C(=O)NCc1ccccc1 + [H] | 4.104
- C-O: [CH2]C(NC(C)=O)C(=O)NCc1ccccc1 + [OH] | 4.152
- C-N: C[C]=O + [NH]C(CO)C(=O)NCc1ccccc1 | 4.177
- C-N: CC(=O)NC([C]=O)CO + [NH]Cc1ccccc1 | 4.402
- O-H: CC(=O)NC(C[O])C(=O)NCc1ccccc1 + [H] | 4.558
- N-H: CC(=O)[N]C(CO)C(=O)NCc1ccccc1 + [H] | 4.661
- N-H: CC(=O)NC(CO)C(=O)[N]Cc1ccccc1 + [H] | 4.704
- C-H: CC(=O)NC(CO)C(=O)NCc1cc[c]cc1 + [H] | 4.750
- C-H: CC(=O)NC(CO)C(=O)NCc1[c]cccc1 + [H] | 4.843
- C-H: CC(=O)NC(CO)C(=O)NCc1c[c]ccc1 + [H] | 4.867